Bonds broken and formed (computed, gas phase, 298.15 K, bond dissociation enthalpies in kcal/mol, ±0.6 kcal/mol)

N#CCC(N)CS + ClCl (chlorine) -> N#CCC(N)C(S)Cl + Cl (hydrogen chloride): ΔH -28.5 kcal/mol
  broken: C-H in N#CCC(N)CS 93.0, Cl-Cl in ClCl (chlorine) 57.8
  formed: C-Cl in N#CCC(N)C(S)Cl 76.3, H-Cl in Cl (hydrogen chloride) 103.0

COc1ccc(C(CCC(=O)O)(OC)OC)cc1 + O (water) -> COc1ccc(O)cc1 + COC(CCC(=O)O)OC: ΔH 14.0 kcal/mol
  broken: C-C in COc1ccc(C(CCC(=O)O)(OC)OC)cc1 102.2, O-H in O (water) 118.6
  formed: C-O in COc1ccc(O)cc1 110.8, C-H in COC(CCC(=O)O)OC 96.0

CC(=O)c1cnc([N+](=O)[O-])nc1 + Cl (hydrogen chloride) -> O=C(CCl)c1cnc([N+](=O)[O-])nc1 + [H][H] (hydrogen): ΔH 20.9 kcal/mol
  broken: C-H in CC(=O)c1cnc([N+](=O)[O-])nc1 95.8, Cl-H in Cl (hydrogen chloride) 103.0
  formed: C-Cl in O=C(CCl)c1cnc([N+](=O)[O-])nc1 73.8, H-H in [H][H] (hydrogen) 104.1